Reaction thermochemistry, calculated (isolated molecules, 298.15 K, from a machine-learned potential, ±0.7 kcal/mol)

reaction: type; reaction enthalpy (kcal/mol); Gibbs energy of reaction (kcal/mol)
- O=C(O)c1c[nH]c([N+](=O)[O-])n1 + ClCl (chlorine) ⇌ O=C(O)c1nc([N+](=O)[O-])[nH]c1Cl + Cl (hydrogen chloride): chlorination of the aromatic ring; -23.2; -22.8
- O=C(O)c1c[nH]c([N+](=O)[O-])n1 + C (methane) ⇌ Cc1c[nH]c([N+](=O)[O-])n1 + O=CO (formic acid): exchange of groups with methane; 6.5; 4.0
- O=C(O)c1c[nH]c([N+](=O)[O-])n1 + CO (methanol) ⇌ COC(=O)c1c[nH]c([N+](=O)[O-])n1 + O (water): esterification with methanol; -4.5; -3.5
- O=C(O)c1c[nH]c([N+](=O)[O-])n1 + O[N+](=O)[O-] (nitric acid) ⇌ O=C(O)c1nc([N+](=O)[O-])[nH]c1[N+](=O)[O-] + O (water): nitration of the aromatic ring with nitric acid; -15.6; -14.6
- O=C(O)c1c[nH]c([N+](=O)[O-])n1 + CN (methylamine) ⇌ CNC(=O)c1c[nH]c([N+](=O)[O-])n1 + O (water): condensation of the acid with methylamine; -11.3; -11.0
- O=C(O)c1c[nH]c([N+](=O)[O-])n1 ⇌ O=[N+]([O-])c1ncc[nH]1 + O=C=O (carbon dioxide): loss of carbon dioxide; -5.3; -16.1
- O=C(O)c1c[nH]c([N+](=O)[O-])n1 + 3 [H][H] (hydrogen) ⇌ Nc1nc(C(=O)O)c[nH]1 + 2 O (water): reduction of the nitro group with hydrogen; -118.3; -115.3